Bonds broken and formed (calculated, gas phase, 298.15 K, bond dissociation enthalpies in kcal/mol, from a machine-learned potential, ±0.7 kcal/mol):

Nc1ccc(C2CCC(OC(F)(F)F)C2=O)cc1 + methane, C -> Cc1ccc(C2CCC(OC(F)(F)F)C2=O)cc1 + ammonia, N: ΔH -1.4 kcal/mol
  broken: C-N in Nc1ccc(C2CCC(OC(F)(F)F)C2=O)cc1 104.6, C-H in methane, C 104.7
  formed: C-C in Cc1ccc(C2CCC(OC(F)(F)F)C2=O)cc1 103.5, N-H in ammonia, N 107.2